Calculated bond dissociation enthalpies (isolated molecules, 298.15 K, ±0.4 kcal/mol)

COCC=CCl

bond	radicals formed	bond dissociation enthalpy (kcal/mol)
C-O	[CH3] + [O]CC=CCl	83.9
C-O	C[O] + [CH2]C=CCl	68.7
C-C	[CH2]OC + [CH]=CCl	98.1
C-Cl	[CH]=CCOC + [Cl]	95.2
C-H	[CH2]OCC=CCl + [H]	96.7
C-H	CO[CH]C=CCl + [H]	79.6
C-H	COC[C]=CCl + [H]	109.6
C-H	COCC=[C]Cl + [H]	108.7

COCC=CF

bond	radicals formed	bond dissociation enthalpy (kcal/mol)
C-O	[CH3] + [O]CC=CF	84.0
C-O	C[O] + [CH2]C=CF	69.9
C-C	[CH2]OC + [CH]=CF	100.2
C-F	[CH]=CCOC + [F]	123.8
C-H	[CH2]OCC=CF + [H]	96.4
C-H	CO[CH]C=CF + [H]	81.6
C-H	COC[C]=CF + [H]	112.6
C-H	COCC=[C]F + [H]	112.5